Calculated positions (pm), relaxed molecules. Atoms in the order of the SMILES, hydrogens last

atom x y z
C1 -64.4 -202.3 61.0
O2 -45.0 -90.5 -22.6
C3 60.7 -9.5 23.2
C4 72.4 111.0 -68.8
C5 -51.9 193.8 -65.4
S6 -60.3 346.8 -14.1
H7 -92.4 -171.3 162.1
H8 -144.7 -261.5 18.1
H9 26.2 -263.3 66.8
H10 154.7 -65.9 22.7
H11 41.5 23.4 126.0
H12 158.0 171.5 -39.7
H13 87.6 74.4 -170.7
H14 -142.2 143.1 -98.6

SMILES: COCCC=S


atom x y z
C1 289.8 155.0 -132.9
C2 164.8 158.0 -178.8
O3 50.3 122.0 -115.3
C4 61.1 76.0 18.4
C5 -75.4 80.3 80.3
C6 -185.9 116.5 16.1
S7 -339.0 119.5 105.4
C8 -418.6 -9.3 8.2
O9 -313.4 62.2 239.5
C10 117.7 -62.0 26.7
C11 219.9 -115.7 98.0
C12 220.2 -255.7 67.9
C13 118.4 -275.1 -19.2
O14 54.1 -158.3 -45.0
H15 368.3 189.9 -198.2
H16 317.3 118.3 -35.5
H17 141.6 193.0 -278.3
H18 127.6 142.1 75.1
H19 -82.9 49.6 184.0
H20 -187.9 149.7 -86.7
H21 -518.4 -22.8 49.1
H22 -424.3 22.3 -95.8
H23 -359.8 -100.3 18.5
H24 286.7 -62.4 163.2
H25 287.3 -330.9 105.5
H26 80.3 -361.8 -70.0

SMILES: C=CO[C@@H](/C=C/[S@@](C)=O)c1ccco1


atom x y z
O1 -87.7 -205.1 -299.3
C2 16.2 -199.0 -238.7
O3 107.2 -299.0 -240.5
C4 62.1 -86.6 -154.9
C5 -15.0 21.3 -139.8
C6 17.0 139.5 -57.6
C7 129.1 140.2 41.9
C8 -12.7 140.4 91.7
C9 -66.0 19.3 158.1
C10 -117.7 25.1 294.7
O11 -206.9 18.3 182.9
H12 69.9 -367.8 -297.0
H13 159.3 -96.1 -108.9
H14 -110.3 22.2 -191.6
H15 -4.5 233.6 -106.1
H16 185.0 48.8 55.2
H17 187.0 230.6 52.4
H18 -52.0 233.3 130.6
H19 -27.1 -75.5 122.5
H20 -117.4 119.9 346.9
H21 -115.4 -63.5 356.9

SMILES: O=C(O)/C=C/[C@@H]1C[C@@H]1[C@H]1CO1


atom x y z
C1 -212.2 163.8 -37.8
S2 -220.6 -9.5 10.8
O3 -233.8 -88.8 -114.9
C4 -52.3 -27.8 64.8
C5 -5.0 11.5 183.3
C6 141.1 -21.4 197.0
C7 165.0 -121.1 82.1
C8 52.6 -96.6 -20.1
C9 97.3 -6.2 -135.3
N10 13.6 -6.6 -241.5
O11 199.6 59.7 -130.3
H12 -193.0 223.0 51.5
H13 -133.2 177.3 -111.2
H14 -309.3 188.7 -79.8
H15 -63.0 62.4 259.1
H16 164.9 -63.4 294.7
H17 201.1 69.0 184.6
H18 262.7 -109.0 36.4
H19 155.8 -222.8 120.0
H20 13.0 -188.9 -62.5
H21 -78.0 -49.2 -233.1
H22 34.0 55.7 -317.5

SMILES: C[S@@](=O)C1=CCC[C@@H]1C(N)=O


atom x y z
C1 97.0 202.7 283.0
C2 56.2 131.4 177.3
C3 78.9 174.3 40.3
C4 40.2 110.6 -71.2
C5 -37.1 -16.7 -77.0
O6 30.8 -103.7 -166.8
C7 -27.9 -223.9 -187.2
C8 -140.8 -270.0 -133.1
H9 148.3 297.0 270.2
H10 80.1 168.4 384.0
H11 4.8 37.6 194.2
H12 132.9 267.7 29.0
H13 64.9 153.6 -167.4
H14 -138.2 1.4 -115.1
H15 -45.8 -64.6 20.5
H16 30.3 -282.7 -256.7
H17 -201.0 -213.9 -63.6
H18 -173.6 -369.0 -160.5

SMILES: C=C/C=C\COC=C


atom x y z
C1 72.3 -12.4 377.7
C2 0.9 -49.1 287.9
C3 -83.5 -92.3 176.7
C4 -17.3 -72.2 40.0
C5 -106.0 -134.6 -67.2
N6 -58.6 -101.0 -201.1
C7 8.1 74.9 10.9
C8 113.5 97.2 -95.6
C9 98.5 221.0 -179.5
O10 206.9 21.1 -109.5
H11 134.8 19.1 457.5
H12 -108.2 -197.8 190.1
H13 -177.8 -37.2 180.1
H14 79.5 -122.8 40.5
H15 -112.5 -242.5 -48.7
H16 -207.0 -94.1 -56.9
H17 34.7 -137.5 -215.6
H18 -118.4 -142.7 -271.1
H19 45.4 124.6 101.1
H20 -84.4 125.4 -17.8
H21 84.7 308.4 -115.8
H22 185.6 234.2 -243.1
H23 8.9 210.3 -240.6

SMILES: C#CC[C@@H](CN)CC(C)=O